Conformers of CS(=O)(=O)[C@H]1CC[C@@H](C(F)(F)F)C1, calculated (isolated molecules, atoms numbered as in the SMILES, hydrogens last, machine-learned potential, ±0.004 eV)

conformer: shape | ΔE (eV)
- 1: C1-S2-C5-C6 -178°; C7-C8-C9-F10 178° | 0.000
- 2: C1-S2-C5-C6 71°; C7-C8-C9-F10 59° | 0.014
- 3: C1-S2-C5-C6 -56°; C7-C8-C9-F10 -61° | 0.040